## Computed electron affinities of radicals (gas phase, 298.15 K, machine-learned potential, ±0.5 kcal/mol)

| radical | anion | electron affinity (kcal/mol) |
| --- | --- | --- |
| CC(CC[O])N=[N+]=[N-] | CC(CC[O-])N=[N+]=[N-] | 50.7 |
| CC(N=[N+]=[N-])B([O])O | CC(N=[N+]=[N-])B([O-])O | 75.9 |
| CC([S])N=[N+]=[N-] | CC([S-])N=[N+]=[N-] | 60.7 |